Relaxed molecules: calculated positions (Å); atoms in the order of the SMILES, hydrogens last

# CC(C)(C)c1ccc(CF)o1

Aromatic bonds: C5:C6, C5:O11, C6:C7, C7:C8, C8:O11

atom  x (Å)   y (Å)   z (Å)
C1    2.113   1.043   0.882
C2    0.928   0.084   0.944
C3    0.097   0.369   2.199
C4    1.437   -1.361  0.984
C5    0.077   0.276   -0.270
C6    0.151   1.097   -1.352
C7    -0.980  0.791   -2.173
C8    -1.662  -0.190  -1.531
C9    -2.885  -0.943  -1.860
F10   -2.579  -2.216  -2.338
O11   -1.031  -0.513  -0.365
H12   2.739   0.906   1.763
H13   2.724   0.858   -0.001
H14   1.778   2.081   0.861
H15   -0.754  -0.307  2.261
H16   0.713   0.232   3.089
H17   -0.275  1.393   2.191
H18   0.606   -2.064  1.007
H19   2.046   -1.581  0.109
H20   2.044   -1.516  1.876
H21   0.918   1.826   -1.542
H22   -1.250  1.234   -3.116
H23   -3.441  -0.422  -2.637
H24   -3.513  -1.076  -0.981

# O=C1OC[C@H](OC(F)(F)F)[C@H]1O

Double bond: O1=C2

C5 [C@H]: H15, O6, C11 anticlockwise seen from C4

atom  x (Å)   y (Å)   z (Å)
O1    -1.669  1.539   2.451
C2    -1.325  0.941   1.475
O3    -1.969  0.981   0.293
C4    -1.233  0.227   -0.690
C5    0.181   0.098   -0.116
O6    0.835   -1.104  -0.517
C7    1.424   -1.068  -1.724
F8    1.955   -2.248  -1.958
F9    2.381   -0.143  -1.798
F10   0.548   -0.792  -2.701
C11   -0.093  0.059   1.367
O12   0.957   0.524   2.156
H13   -1.685  -0.757  -0.808
H14   -1.284  0.772   -1.626
H15   0.802   0.961   -0.352
H16   -0.386  -0.965  1.634
H17   0.561   0.975   2.910